Conformers of CC/C(O)=C\C(=O)OC, calculated (isolated molecules, atoms numbered as in the SMILES, hydrogens last, ±0.4 kJ/mol)

conformer,shape,relative energy (kJ/mol)
1,C1-C2-C3-O4 -87°; C2-C3-O4-H15 177°; C3-C5-C6-O7 -5°; C5-C6-O8-C9 179°,0.00
2,C1-C2-C3-O4 -85°; C2-C3-O4-H15 -4°; C3-C5-C6-O7 -6°; C5-C6-O8-C9 180°,4.88
3,C1-C2-C3-O4 -84°; C2-C3-O4-H15 176°; C3-C5-C6-O7 175°; C5-C6-O8-C9 180°,8.13